## Conformers, calculated (gas phase, atoms numbered as in the SMILES, hydrogens last, ±0.1 kcal/mol)

### CCC(C)(C)[C@H](S)[C@@H]1c2nc(O)ncc2[C@@]1(CN)C(F)(F)F

conformer,shape,energy above the lowest (kcal/mol)
1,C1-C2-C3-C4 -42°; C2-C3-C6-S7 -158°; C3-C6-S7-H35 67°; C3-C6-C8-C9 -55°; N10-C11-O12-H37 179°,0.00
2,C1-C2-C3-C4 67°; C2-C3-C6-S7 77°; C3-C6-S7-H35 68°; C3-C6-C8-C9 -60°; N10-C11-O12-H37 180°,0.13
3,C1-C2-C3-C4 -60°; C2-C3-C6-S7 -174°; C3-C6-S7-H35 -87°; C3-C6-C8-C9 -79°; N10-C11-O12-H37 179°,0.44
4,C1-C2-C3-C4 -71°; C2-C3-C6-S7 -165°; C3-C6-S7-H35 -165°; C3-C6-C8-C9 -57°; N10-C11-O12-H37 179°,0.93
5,C1-C2-C3-C4 55°; C2-C3-C6-S7 -66°; C3-C6-S7-H35 -84°; C3-C6-C8-C9 -87°; N10-C11-O12-H37 180°,1.28

### CCC(C)(C)[C@]1(C#Cc2ccccc2CN)CCCCOC1

conformer,shape,energy above the lowest (kcal/mol)
1,C1-C2-C3-C4 -71°; C2-C3-C6-C7 170°; C13-C14-C15-N16 -109°; C14-C15-N16-H40 57°,0.00
2,C1-C2-C3-C4 -49°; C2-C3-C6-C7 71°; C13-C14-C15-N16 12°; C14-C15-N16-H40 71°,0.11
3,C1-C2-C3-C4 179°; C2-C3-C6-C7 -75°; C13-C14-C15-N16 -102°; C14-C15-N16-H40 58°,1.29
4,C1-C2-C3-C4 -69°; C2-C3-C6-C7 -69°; C13-C14-C15-N16 2°; C14-C15-N16-H40 -60°,1.42
5,C1-C2-C3-C4 58°; C2-C3-C6-C7 -163°; C13-C14-C15-N16 11°; C14-C15-N16-H40 70°,1.49

### CCC(C)(C)[C@]1(C#N)CN(CO)CC[C@H]1Br

conformer,shape,energy above the lowest (kcal/mol)
1,C1-C2-C3-C4 65°; C2-C3-C6-C7 -164°; C9-N10-C11-O12 164°; N10-C11-O12-H32 -54°; C3 on C6 equatorial; C7 on C6 axial; C11 on N10 equatorial; Br16 on C15 equatorial,0.00
2,C1-C2-C3-C4 177°; C2-C3-C6-C7 81°; C9-N10-C11-O12 -67°; N10-C11-O12-H32 83°; C3 on C6 equatorial; C7 on C6 axial; C11 on N10 equatorial; Br16 on C15 equatorial,0.08
3,C1-C2-C3-C4 173°; C2-C3-C6-C7 -157°; C9-N10-C11-O12 -66°; N10-C11-O12-H32 84°; C3 on C6 equatorial; C7 on C6 axial; C11 on N10 equatorial; Br16 on C15 equatorial,1.28
4,C1-C2-C3-C4 -36°; C2-C3-C6-C7 -171°; C9-N10-C11-O12 -61°; N10-C11-O12-H32 -80°; C3 on C6 equatorial; C7 on C6 axial; C11 on N10 equatorial; Br16 on C15 equatorial,1.89
5,C1-C2-C3-C4 -62°; C2-C3-C6-C7 -57°; C9-N10-C11-O12 -66°; N10-C11-O12-H32 85°; C3 on C6 equatorial; C7 on C6 axial; C11 on N10 equatorial; Br16 on C15 equatorial,2.16